**Reaction energies (calculated, isolated molecules, 298.15 K, machine-learned potential, ±0.03 eV)**

reaction: type | heat of reaction (eV)
- Oc1cnc(Br)cn1 + O[N+](=O)[O-] -> O=[N+]([O-])c1nc(Br)cnc1O + O: nitration of the aromatic ring with nitric acid | -1.100
- Oc1cnc(Br)cn1 + ClCl -> Oc1ncc(Br)nc1Cl + Cl: chlorination of the aromatic ring | -1.215
- Oc1cnc(Cl)cn1 + O[N+](=O)[O-] -> O=[N+]([O-])c1nc(O)cnc1Cl + O: nitration of the aromatic ring with nitric acid | -0.909
- Oc1cnc(Cl)cn1 + O[N+](=O)[O-] -> O=[N+]([O-])c1nc(Cl)cnc1O + O: nitration of the aromatic ring with nitric acid | -1.098